# Electron affinities of radicals, computed (gas phase, 298.15 K, ±0.4 kcal/mol)

radical	anion	electron affinity (kcal/mol)
O=C([CH]Cc1ccccc1)NO	O=C([CH-]Cc1ccccc1)NO	48.3
O=C(CCc1ccccc1)[N]O	O=C(CCc1ccccc1)[N-]O	59.0
[O]NC(=O)CCc1ccccc1	O=C(CCc1ccccc1)N[O-]	41.5
O=C([CH]F)NO	O=C([CH-]F)NO	45.1
O=C(CF)[N]O	O=C(CF)[N-]O	63.3
[O]NC(=O)CF	O=C(CF)N[O-]	44.7
O=C(C[N+](=O)[O-])[N]O	O=C(C[N+](=O)[O-])[N-]O	73.1
[O]NC(=O)C[N+](=O)[O-]	O=C(C[N+](=O)[O-])N[O-]	54.8
O=C([CH][SiH3])NO	O=C([CH-][SiH3])NO	59.1
O=C(C[SiH3])[N]O	O=C(C[SiH3])[N-]O	58.4
[O]NC(=O)C[SiH3]	O=C(C[SiH3])N[O-]	41.0